## Computed reaction thermochemistry (gas phase, 298.15 K, ±3 kJ/mol)

reaction: type, heat of reaction (kJ/mol)
N#CCC=CC(C#N)C=O + ClCl (chlorine) = N#CC(Cl)C=CC(C#N)C=O + Cl (hydrogen chloride): chlorination of a saturated carbon, -92.5
NC(=O)C(C=O)C=CC1CCC1 + [H][H] (hydrogen) = CCC(C)C=CC(C=O)C(N)=O: opening of the four-membered ring with hydrogen, -148.8
NC(=O)C=CCC=O + Br (hydrogen bromide) = NC(=O)C(Br)CCC=O: addition of hydrogen bromide to the C=C bond, -66.9
NC=CC(C=O)C(=O)O + O (water) = NCC(O)C(C=O)C(=O)O: addition of water to the C=C bond, -30.7